Heats of reaction (calculated, gas phase, 298.15 K, ±0.03 eV)

reaction: type | reaction enthalpy (eV) | Gibbs energy of reaction (eV)
CC#CCC(=O)C(=O)O + NO = CC#CCC(=NO)C(=O)O + O: oxime formation | -0.560 | -0.483
CC#CCC(=O)C(=O)O = CC#CCC=O + O=C=O: loss of carbon dioxide | -0.310 | -0.795
CC#CCC(=O)C(=O)O + ClCl = CC#CC(Cl)C(=O)C(=O)O + Cl: chlorination of a saturated carbon | -0.958 | -0.934
CC#CCC(=O)C(=O)O + C#N = CC#CCC(O)(C#N)C(=O)O: addition of hydrogen cyanide to the carbonyl group | -0.554 | -0.067
CC#CCC(=O)C(=O)O + CO = CC#CCC(=O)C(=O)OC + O: esterification with methanol | -0.124 | -0.083
CC#CCC(=O)C(=O)O + O = CC#CCC(O)(O)C(=O)O: hydration of the carbonyl group | -0.363 | 0.138
CC#CCC(=O)C(=O)O + CN = CC#CCC(=NC)C(=O)O + O: imine formation with methylamine | -0.285 | -0.224
CC#CCC(=O)C(=O)O + ClCl = O=C(O)C(=O)CC#CCCl + Cl: chlorination of a saturated carbon | -1.013 | -0.971
CP(C)CC(=O)C(=O)O + O = CP(C)CC(O)(O)C(=O)O: hydration of the carbonyl group | -0.243 | 0.240
CP(C)CC(=O)C(=O)O + ClCl = CP(C)C(Cl)C(=O)C(=O)O + Cl: chlorination of a saturated carbon | -1.016 | -0.992
CP(C)CC(=O)C(=O)O + [H][H] = CP(C)CC(O)C(=O)O: hydrogenation of the C=O bond | -0.732 | -0.379
CP(C)CC(=O)C(=O)O = CP(C)CC=O + O=C=O: loss of carbon dioxide | -0.209 | -0.703
CP(C)CC(=O)C(=O)O + C#N = CP(C)CC(O)(C#N)C(=O)O: addition of hydrogen cyanide to the carbonyl group | -0.415 | 0.054
CP(C)CC(=O)C(=O)O + C = CC(=O)C(=O)O + CP(C)C: exchange of groups with methane | 0.151 | 0.049
CP(C)CC(=O)C(=O)O + CO = COC(O)(CP(C)C)C(=O)O: addition of methanol to the carbonyl group | -0.470 | 0.104
CP(C)CC(=O)C(=O)O + ClCl = CP(CCl)CC(=O)C(=O)O + Cl: chlorination of a saturated carbon | -1.098 | -1.070
N#CCC(=O)C(=O)O + CN = CN=C(CC#N)C(=O)O + O: imine formation with methylamine | -0.344 | -0.278
N#CCC(=O)C(=O)O + CO = COC(=O)C(=O)CC#N + O: esterification with methanol | -0.181 | -0.143
N#CCC(=O)C(=O)O + CN = CNC(=O)C(=O)CC#N + O: condensation of the acid with methylamine | -0.565 | -0.547
N#CCC(=O)C(=O)O + O = N#CCC(O)(O)C(=O)O: hydration of the carbonyl group | -0.443 | 0.055
N#CCC(=O)C(=O)O + C = CC#N + CC(=O)C(=O)O: exchange of groups with methane | -0.194 | -0.248
N#CCC(=O)C(=O)O + [H][H] = N#CCC(O)C(=O)O: hydrogenation of the C=O bond | -0.995 | -0.613
N#CCC(=O)C(=O)O + C#N = N#CCC(O)(C#N)C(=O)O: addition of hydrogen cyanide to the carbonyl group | -0.546 | -0.061
N#CCC(=O)C(=O)O + CO = COC(O)(CC#N)C(=O)O: addition of methanol to the carbonyl group | -0.648 | -0.086
N#CCCC(=O)C(=O)O + C = C#N + CCCC(=O)C(=O)O: exchange of groups with methane | 0.330 | 0.312
N#CCCC(=O)C(=O)O + CN = CN=C(CCC#N)C(=O)O + O: imine formation with methylamine | -0.118 | -0.069
N#CCCC(=O)C(=O)O = N#CCCC=O + O=C=O: loss of carbon dioxide | -0.335 | -0.799
N#CCCC(=O)C(=O)O + C#N = N#CCCC(O)(C#N)C(=O)O: addition of hydrogen cyanide to the carbonyl group | -0.512 | -0.023
N#CCCC(=O)C(=O)O + ClCl = N#CC(Cl)CC(=O)C(=O)O + Cl: chlorination of a saturated carbon | -0.966 | -0.928
N#CCCC(=O)C(=O)O + O = N#CCCC(O)(O)C(=O)O: hydration of the carbonyl group | -0.350 | 0.153
N#CCCC(=O)C(=O)O + C = CC(=O)C(=O)O + CCC#N: exchange of groups with methane | 0.017 | -0.072
N#CCCC(=O)C(=O)O + NO = N#CCCC(=NO)C(=O)O + O: oxime formation | -0.610 | -0.518
N#Cc1ccc(CC(=O)C(=O)O)cc1 + O[N+](=O)[O-] = N#Cc1ccc(CC(=O)C(=O)O)c([N+](=O)[O-])c1 + O: nitration of the aromatic ring with nitric acid | -1.123 | -1.035
N#Cc1ccc(CC(=O)C(=O)O)cc1 + ClCl = N#Cc1ccc(CC(=O)C(=O)O)cc1Cl + Cl: chlorination of the aromatic ring | -1.166 | -1.134
N#Cc1ccc(CC(=O)C(=O)O)cc1 + O[N+](=O)[O-] = N#Cc1ccc(CC(=O)C(=O)O)cc1[N+](=O)[O-] + O: nitration of the aromatic ring with nitric acid | -0.987 | -0.911
N#Cc1ccc(CC(=O)C(=O)O)cc1 + O = NC(=O)c1ccc(CC(=O)C(=O)O)cc1: addition of water to the C≡N bond | -0.780 | -0.284
N#Cc1ccc(CC(=O)C(=O)O)cc1 + ClCl = N#Cc1ccc(CC(=O)C(=O)O)c(Cl)c1 + Cl: chlorination of the aromatic ring | -1.229 | -1.196
N#Cc1ccc(CC(=O)C(=O)O)cc1 + CN = CNC(=O)C(=O)Cc1ccc(C#N)cc1 + O: condensation of the acid with methylamine | -0.529 | -0.504
N#Cc1ccc(CC(=O)C(=O)O)cc1 + CO = COC(O)(Cc1ccc(C#N)cc1)C(=O)O: addition of methanol to the carbonyl group | -0.518 | 0.043
N#Cc1ccc(CC(=O)C(=O)O)cc1 + O = N#Cc1ccc(CC(O)(O)C(=O)O)cc1: hydration of the carbonyl group | -0.363 | 0.142
NCCC(=O)C(=O)O + C = CC(=O)C(=O)O + CCN: exchange of groups with methane | 0.136 | 0.024
NCCC(=O)C(=O)O + NO = NCCC(=NO)C(=O)O + O: oxime formation | -0.556 | -0.498
NCCC(=O)C(=O)O + ClCl = NCC(Cl)C(=O)C(=O)O + Cl: chlorination of a saturated carbon | -1.122 | -1.100
NCCC(=O)C(=O)O + C#N = N#CC(O)(CCN)C(=O)O: addition of hydrogen cyanide to the carbonyl group | -0.513 | -0.014
NCCC(=O)C(=O)O + CN = CNC(=O)C(=O)CCN + O: condensation of the acid with methylamine | -0.493 | -0.485
NCCC(=O)C(=O)O + ClCl = NC(Cl)CC(=O)C(=O)O + Cl: chlorination of a saturated carbon | -1.489 | -1.466
NCCC(=O)C(=O)O + CO = COC(=O)C(=O)CCN + O: esterification with methanol | -0.145 | -0.110
NCCC(=O)C(=O)O + [H][H] = NCCC(O)C(=O)O: hydrogenation of the C=O bond | -0.946 | -0.545